Bond lengths and angles (calculated, gas phase, atoms numbered as in the SMILES, hydrogens last)

CN(C)CC(=O)O/N=C\[C@@H]1CO1:

bond     length (Å)
C1-N2    1.452
N2-C3    1.452
N2-C4    1.437
C4-C5    1.524
C5=O6    1.195
C5-O7    1.378
O7-N8    1.413
N8=C9    1.275
C9-C10   1.474
C10-C11  1.469
C11-O12  1.422
O12-C10  1.431

angle        value (degrees)
C1-N2-C3     112.5
C1-N2-C4     114.2
C3-N2-C4     114.0
N2-C4-C5     115.4
C4-C5-O6     125.8
C4-C5-O7     117.6
O6-C5-O7     116.6
C5-O7-N8     113.3
O7-N8-C9     110.0
N8-C9-C10    127.7
C9-C10-C11   118.6
C9-C10-O12   113.6
C11-C10-O12  58.7
C10-C11-O12  59.4

CN(C)CC(=O)O/N=C/C=O:

bond     length (Å)
C1-N2    1.454
N2-C3    1.453
N2-C4    1.436
C4-C5    1.522
C5=O6    1.189
C5-O7    1.388
O7-N8    1.394
N8=C9    1.276
C9-C10   1.478
C10=O11  1.208

angle       value (degrees)
C1-N2-C3    112.5
C1-N2-C4    113.6
C3-N2-C4    113.6
N2-C4-C5    116.3
C4-C5-O6    128.0
C4-C5-O7    107.6
O6-C5-O7    124.4
C5-O7-N8    112.7
O7-N8-C9    109.8
N8-C9-C10   115.9
C9-C10-O11  121.9

CN(C)CC(=O)O/N=C/CN:

bond     length (Å)
C1-N2    1.453
N2-C3    1.453
N2-C4    1.437
C4-C5    1.524
C5=O6    1.194
C5-O7    1.369
O7-N8    1.419
N8=C9    1.272
C9-C10   1.492
C10-N11  1.461

angle       value (degrees)
C1-N2-C3    112.3
C1-N2-C4    113.7
C3-N2-C4    113.6
N2-C4-C5    116.4
C4-C5-O6    127.1
C4-C5-O7    107.8
O6-C5-O7    125.2
C5-O7-N8    112.8
O7-N8-C9    108.7
N8-C9-C10   118.5
C9-C10-N11  108.7

CN(C)CC(=O)O/N=C\CN:

bond     length (Å)
C1-N2    1.452
N2-C3    1.452
N2-C4    1.438
C4-C5    1.524
C5=O6    1.196
C5-O7    1.376
O7-N8    1.419
N8=C9    1.277
C9-C10   1.507
C10-N11  1.459

angle       value (degrees)
C1-N2-C3    112.5
C1-N2-C4    114.2
C3-N2-C4    114.0
N2-C4-C5    115.4
C4-C5-O6    125.7
C4-C5-O7    117.7
O6-C5-O7    116.6
C5-O7-N8    113.5
O7-N8-C9    109.5
N8-C9-C10   126.5
C9-C10-N11  114.8

CN(C)CC(=O)O/N=C\Cl:

bond     length (Å)
C1-N2    1.453
N2-C3    1.453
N2-C4    1.436
C4-C5    1.522
C5=O6    1.190
C5-O7    1.383
O7-N8    1.395
N8=C9    1.268
C9-Cl10  1.715

angle       value (degrees)
C1-N2-C3    112.4
C1-N2-C4    113.7
C3-N2-C4    113.7
N2-C4-C5    116.2
C4-C5-O6    127.8
C4-C5-O7    107.6
O6-C5-O7    124.6
C5-O7-N8    112.2
O7-N8-C9    111.7
N8-C9-Cl10  126.8

CN(C)CC(=O)O/N=C/S(C)(=O)=O:

bond     length (Å)
C1-N2    1.453
N2-C3    1.454
N2-C4    1.435
C4-C5    1.522
C5=O6    1.190
C5-O7    1.386
O7-N8    1.402
N8=C9    1.267
C9-S10   1.772
S10-C11  1.758
S10=O12  1.430
S10=O13  1.430

angle        value (degrees)
C1-N2-C3     112.4
C1-N2-C4     113.5
C3-N2-C4     113.8
N2-C4-C5     116.2
C4-C5-O6     128.0
C4-C5-O7     107.7
O6-C5-O7     124.3
C5-O7-N8     112.1
O7-N8-C9     109.8
N8-C9-S10    118.1
C9-S10-C11   104.0
C9-S10-O12   106.2
C9-S10-O13   106.4
C11-S10-O12  109.4